**Computed enthalpies of homolysis (gas phase, 298.15 K, machine-learned potential, ±0.5 kcal/mol)**

**NC(O)C=CC(F)(F)F**

| bond | radicals formed | enthalpy of homolysis (kcal/mol) |
| --- | --- | --- |
| C-F | NC(O)C=C[C](F)F + [F] | 116.3 |
| C-H | NC(O)C=[C]C(F)(F)F + [H] | 114.4 |
| C-H | NC(O)[C]=CC(F)(F)F + [H] | 112.1 |
| C-C | [CH]=CC(N)O + F[C](F)F | 110.1 |
| O-H | NC([O])C=CC(F)(F)F + [H] | 106.4 |
| N-H | [NH]C(O)C=CC(F)(F)F + [H] | 102.4 |
| C-C | N[CH]O + [CH]=CC(F)(F)F | 99.0 |
| C-O | N[CH]C=CC(F)(F)F + [OH] | 78.5 |
| C-H | N[C](O)C=CC(F)(F)F + [H] | 76.8 |
| C-N | [NH2] + O[CH]C=CC(F)(F)F | 72.5 |

**NC=CC(O)c1cccs1**

| bond | radicals formed | enthalpy of homolysis (kcal/mol) |
| --- | --- | --- |
| C-H | NC=CC(O)c1cc[c]s1 + [H] | 117.4 |
| C-H | NC=CC(O)c1c[c]cs1 + [H] | 115.3 |
| C-H | NC=CC(O)c1[c]ccs1 + [H] | 114.5 |
| C-H | NC=[C]C(O)c1cccs1 + [H] | 112.2 |
| C-H | N[C]=CC(O)c1cccs1 + [H] | 108.9 |
| O-H | NC=CC([O])c1cccs1 + [H] | 105.5 |
| C-N | [NH2] + [CH]=CC(O)c1cccs1 | 103.8 |
| N-H | [NH]C=CC(O)c1cccs1 + [H] | 89.8 |
| C-C | NC=C[CH]O + [c]1cccs1 | 88.3 |
| C-C | [CH]=CN + O[CH]c1cccs1 | 86.7 |
| C-H | NC=C[C](O)c1cccs1 + [H] | 71.4 |
| C-O | NC=C[CH]c1cccs1 + [OH] | 70.4 |

**Nc1ccc(C(O)C=CB(O)O)cc1**

| bond | radicals formed | enthalpy of homolysis (kcal/mol) |
| --- | --- | --- |
| B-O | Nc1ccc(C(O)C=C[B]O)cc1 + [OH] | 150.6 |
| C-B | [CH]=CC(O)c1ccc(N)cc1 + O[B]O | 117.4 |
| O-H | Nc1ccc(C(O)C=CB([O])O)cc1 + [H] | 116.2 |
| C-H | Nc1[c]cc(C(O)C=CB(O)O)cc1 + [H] | 113.4 |
| C-H | Nc1c[c]c(C(O)C=CB(O)O)cc1 + [H] | 112.8 |
| O-H | Nc1ccc(C([O])C=CB(O)O)cc1 + [H] | 105.2 |
| C-N | [NH2] + OB(O)C=CC(O)c1cc[c]cc1 | 104.7 |
| C-H | Nc1ccc(C(O)[C]=CB(O)O)cc1 + [H] | 104.5 |
| C-H | Nc1ccc(C(O)C=[C]B(O)O)cc1 + [H] | 103.7 |
| N-H | [NH]c1ccc(C(O)C=CB(O)O)cc1 + [H] | 91.5 |
| C-C | Nc1ccc([CH]O)cc1 + [CH]=CB(O)O | 84.6 |
| C-C | Nc1cc[c]cc1 + O[CH]C=CB(O)O | 83.3 |
| C-H | Nc1ccc([C](O)C=CB(O)O)cc1 + [H] | 73.2 |
| C-O | Nc1ccc([CH]C=CB(O)O)cc1 + [OH] | 73.1 |

**Nc1ccc(C(O)C=CCF)cc1**

| bond | radicals formed | enthalpy of homolysis (kcal/mol) |
| --- | --- | --- |
| C-H | Nc1[c]cc(C(O)C=CCF)cc1 + [H] | 113.3 |
| C-H | Nc1c[c]c(C(O)C=CCF)cc1 + [H] | 112.6 |
| C-H | Nc1ccc(C(O)C=[C]CF)cc1 + [H] | 110.9 |
| C-H | Nc1ccc(C(O)[C]=CCF)cc1 + [H] | 110.5 |
| O-H | Nc1ccc(C([O])C=CCF)cc1 + [H] | 105.9 |
| C-N | [NH2] + OC(C=CCF)c1cc[c]cc1 | 104.5 |
| C-C | [CH]=CC(O)c1ccc(N)cc1 + [CH2]F | 103.3 |
| C-F | [CH2]C=CC(O)c1ccc(N)cc1 + [F] | 97.8 |
| N-H | [NH]c1ccc(C(O)C=CCF)cc1 + [H] | 91.0 |
| C-C | Nc1ccc([CH]O)cc1 + [CH]=CCF | 87.1 |
| C-C | Nc1cc[c]cc1 + O[CH]C=CCF | 85.5 |
| C-H | Nc1ccc(C(O)C=C[CH]F)cc1 + [H] | 84.4 |
| C-O | Nc1ccc([CH]C=CCF)cc1 + [OH] | 75.9 |
| C-H | Nc1ccc([C](O)C=CCF)cc1 + [H] | 72.7 |

**Nc1ccc(C=CC(O)Oc2ccccc2)cc1**

| bond | radicals formed | enthalpy of homolysis (kcal/mol) |
| --- | --- | --- |
| C-C | Nc1cc[c]cc1 + [CH]=CC(O)Oc1ccccc1 | 118.9 |
| C-H | Nc1ccc(C=CC(O)Oc2cc[c]cc2)cc1 + [H] | 113.5 |
| C-H | Nc1ccc(C=CC(O)Oc2[c]cccc2)cc1 + [H] | 113.2 |
| C-H | Nc1[c]cc(C=CC(O)Oc2ccccc2)cc1 + [H] | 113.1 |
| C-H | Nc1ccc(C=CC(O)Oc2c[c]ccc2)cc1 + [H] | 112.4 |
| C-H | Nc1c[c]c(C=CC(O)Oc2ccccc2)cc1 + [H] | 112.1 |
| C-H | Nc1ccc(C=[C]C(O)Oc2ccccc2)cc1 + [H] | 111.0 |
| O-H | Nc1ccc(C=CC([O])Oc2ccccc2)cc1 + [H] | 106.2 |
| C-N | [NH2] + OC(C=Cc1cc[c]cc1)Oc1ccccc1 | 104.8 |
| C-H | Nc1ccc([C]=CC(O)Oc2ccccc2)cc1 + [H] | 104.3 |
| C-O | Nc1ccc(C=CC([O])O)cc1 + [c]1ccccc1 | 101.1 |
| C-C | [CH]=Cc1ccc(N)cc1 + O[CH]Oc1ccccc1 | 99.9 |
| N-H | [NH]c1ccc(C=CC(O)Oc2ccccc2)cc1 + [H] | 89.2 |
| C-O | Nc1ccc(C=C[CH]Oc2ccccc2)cc1 + [OH] | 80.2 |
| C-H | Nc1ccc(C=C[C](O)Oc2ccccc2)cc1 + [H] | 79.5 |
| C-O | Nc1ccc(C=C[CH]O)cc1 + [O]c1ccccc1 | 51.0 |

**O=C(O)C(O)C=CC(F)F**

| bond | radicals formed | enthalpy of homolysis (kcal/mol) |
| --- | --- | --- |
| O-H | [O]C(=O)C(O)C=CC(F)F + [H] | 113.1 |
| C-H | O=C(O)C(O)C=[C]C(F)F + [H] | 113.0 |
| C-H | O=C(O)C(O)[C]=CC(F)F + [H] | 112.0 |
| O-H | [O]C(C=CC(F)F)C(=O)O + [H] | 111.6 |
| C-O | O=[C]C(O)C=CC(F)F + [OH] | 111.0 |
| C-C | [CH]=CC(O)C(=O)O + F[CH]F | 105.6 |
| C-F | O=C(O)C(O)C=C[CH]F + [F] | 104.6 |
| C-H | O=C(O)C(O)C=C[C](F)F + [H] | 90.2 |
| C-C | O=C(O)[CH]O + [CH]=CC(F)F | 86.1 |
| C-O | O=C(O)[CH]C=CC(F)F + [OH] | 78.8 |
| C-C | O=[C]O + O[CH]C=CC(F)F | 73.1 |
| C-H | O=C(O)[C](O)C=CC(F)F + [H] | 72.8 |